# Isomers, computed (isolated molecules, 298.15 K)

## C10H9FO (±0.9 kJ/mol)

isomer                enthalpy above the lowest of these (kJ/mol)
O=CC/C=C\c1ccc(F)cc1  6.4
O=CC/C=C/c1ccc(F)cc1  0.0

## C8H19BN4O6S3 (±1.3 kJ/mol)

isomer                                                   enthalpy above the lowest of these (kJ/mol)
CS[C@@]1(NC(=O)CS)CN([C@@H](N)S(N)(=O)=O)C[C@H]1OB(O)O   17.4
CS[C@@]1(NC(=O)CS)CN([C@@H](N)S(N)(=O)=O)C[C@@H]1OB(O)O  11.6
CS[C@@]1(NC(=O)CS)CN([C@H](N)S(N)(=O)=O)C[C@H]1OB(O)O    0.1
CS[C@@]1(NC(=O)CS)CN([C@H](N)S(N)(=O)=O)C[C@@H]1OB(O)O   0.0

## C9H11NO2S (±2 kJ/mol)

isomer                                  enthalpy above the lowest of these (kJ/mol)
O=[N+]([O-])[C@@H]1CC[C@@H](c2cccs2)C1  267.7
CS(=O)(=O)c1ccncc1C1CC1                 156.9
C[S@@](=O)/C=C(\O)Cc1ccncc1             123.3
O=C(Cc1cccs1)NC[C@@H]1CO1               113.7
COc1cccc(C(=O)NCS)c1                    16.0
NS(=O)(=O)c1cccc2c1CCC2                 5.2
CSCOc1cccc(C(N)=O)c1                    2.7
COC(=O)c1cc(S)cc(CN)c1                  0.0